# Calculated electron affinities of radicals (isolated molecules, 298.15 K, machine-learned potential, ±3 kJ/mol)

radical,anion,electron affinity (kJ/mol)
[CH2]C(=O)OC1=CC(c2ccc(Cl)cc2)C1,[CH2-]C(=O)OC1=CC(c2ccc(Cl)cc2)C1,224.7